A relaxed molecule, computed positions (bohr). Atoms in the order of the SMILES, hydrogens last

**O=C(OCOc1ccccc1)OCC1CCC1**

atom x y z
O1 -1.912 -2.115 -1.992
C2 -1.139 -0.485 -0.616
O3 -0.184 1.753 -1.359
C4 0.158 1.995 -4.014
O5 2.348 0.805 -4.831
C6 4.619 1.945 -4.296
C7 6.704 0.910 -5.523
C8 9.086 1.921 -5.118
C9 9.404 3.971 -3.497
C10 7.313 4.982 -2.279
C11 4.906 3.974 -2.654
O12 -1.079 -0.535 1.887
C13 -2.098 -2.804 3.007
C14 -4.932 -2.713 3.168
C15 -6.179 -0.763 4.946
C16 -8.117 -2.818 5.686
C17 -6.232 -4.823 4.712
H18 -1.391 1.086 -5.000
H19 0.226 4.021 -4.353
H20 6.418 -0.674 -6.780
H21 10.699 1.111 -6.073
H22 11.259 4.760 -3.183
H23 7.536 6.558 -1.002
H24 3.320 4.738 -1.627
H25 -1.456 -4.430 1.922
H26 -1.264 -2.848 4.887
H27 -5.738 -2.605 1.276
H28 -4.927 -0.311 6.519
H29 -6.878 0.985 4.123
H30 -8.704 -2.926 7.651
H31 -9.789 -2.731 4.489
H32 -6.969 -6.446 3.691
H33 -5.000 -5.483 6.229

Bonds of each atom but hydrogen, with their lengths:
O1: C2 2.269
C2: O1 2.269, O3 2.544, O12 2.504
O3: C2 2.544, C4 2.688
C4: O3 2.688, O5 2.623, H18 2.049, H19 2.055
O5: C4 2.623, C6 2.597
C6: O5 2.597, C7 2.631, C11 2.626
C7: C6 2.631, C8 2.619, H20 2.042
C8: C7 2.619, C9 2.633, H21 2.042
C9: C8 2.633, C10 2.623, H22 2.040
C10: C9 2.623, C11 2.636, H23 2.041
C11: C6 2.626, C10 2.636, H24 2.038
O12: C2 2.504, C13 2.728
C13: O12 2.728, C14 2.840, H25 2.057, H26 2.057
C14: C13 2.840, C15 2.919, C17 2.920, H27 2.059
C15: C14 2.919, C16 2.920, H28 2.061, H29 2.055
C16: C15 2.920, C17 2.919, H30 2.054, H31 2.058
C17: C14 2.920, C16 2.919, H32 2.054, H33 2.063

Double bond: O1=C2
Aromatic bonds: C6:C7, C6:C11, C7:C8, C8:C9, C9:C10, C10:C11

Angles: O1–C2–O3 126°, O1–C2–O12 127°, O3–C2–O12 107°, C2–O3–C4 115°, O3–C4–O5 112°, C4–O5–C6 118°, O5–C6–C7 115°, O5–C6–C11 124°, C7–C6–C11 121°, C6–C7–C8 120°, C7–C8–C9 120°, C8–C9–C10 119°, C9–C10–C11 121°, C6–C11–C10 119°, C2–O12–C13 115°, O12–C13–C14 112°, C13–C14–C15 119°, C13–C14–C17 117°, C15–C14–C17 88°, C14–C15–C16 88°, C15–C16–C17 88°, C14–C17–C16 88°